# Geometry and vibrations, computed (isolated molecules, Å, at the energy minimum)

## CC(=O)N[C@H]1C(=O)OC[C@@H]1c1ccc(C)cc1, C13H15NO3

Frequencies (harmonic, cm-1): 18, 28, 36, 45, 70, 75, 97, 111, 168, 189, 230, 251, 285, 323, 342, 381, 413, 432, 472, 494, 554, 559, 588, 621, 625, 648, 675, 716, 731, 798, 827, 863, 867, 904, 942, 969, 997, 1001, 1009, 1018, 1041, 1054, 1061, 1066, 1082, 1118, 1141, 1182, 1205, 1216, 1229, 1231, 1246, 1271, 1283, 1311, 1328, 1350, 1355, 1378, 1408, 1417, 1418, 1450, 1480, 1496, 1497, 1501, 1526, 1550, 1561, 1622, 1667, 1753, 1852, 3022, 3040, 3055, 3060, 3061, 3107, 3129, 3144, 3148, 3154, 3159, 3174, 3180, 3193, 3626
Zero-point energy: 164.4 kcal/mol
Entropy at 298.15 K (vibrations below 60 cm^-1 counted as 60): 547.2 J/(mol K)
Rotational constants (GHz): 0.710, 0.305, 0.230

32
CC(=O)N[C@H]1C(=O)OC[C@@H]1c1ccc(C)cc1
C -2.0468 -3.3319 1.8935
C -1.9346 -1.9628 1.2768
O -2.4895 -1.6730 0.2325
N -1.1555 -1.0726 1.9637
C -1.1450 0.3175 1.6164
C -1.5227 1.1986 2.8012
O -2.1784 0.8935 3.7532
O -0.9560 2.4126 2.6446
C -0.1512 2.4119 1.4469
C 0.1802 0.9416 1.1889
C 0.6875 0.6824 -0.2032
C -0.0707 0.0464 -1.1831
C 0.4438 -0.1258 -2.4657
C 1.7154 0.3268 -2.8063
C 2.2741 0.1044 -4.1832
C 2.4707 0.9617 -1.8198
C 1.9668 1.1320 -0.5381
H -1.3951 -3.4665 2.7534
H -1.8085 -4.0741 1.1363
H -3.0800 -3.4839 2.1988
H -0.9190 -1.3083 2.9125
H -1.8981 0.4657 0.8370
H -0.7349 2.8296 0.6254
H 0.7165 3.0367 1.6334
H 0.9429 0.6369 1.9131
H -1.0547 -0.3410 -0.9554
H -0.1600 -0.6266 -3.2114
H 2.8052 -0.8468 -4.2351
H 2.9766 0.8905 -4.4539
H 1.4814 0.0812 -4.9285
H 3.4629 1.3235 -2.0573
H 2.5763 1.6200 0.2133

## CC(=O)N[C@H]1C(=O)OC[C@H]1c1ccco1, C10H11NO4

Frequencies (harmonic, cm-1): 38, 47, 55, 61, 85, 108, 134, 166, 211, 253, 290, 330, 400, 434, 492, 533, 589, 609, 627, 644, 679, 694, 744, 754, 814, 831, 882, 887, 900, 928, 937, 983, 1010, 1024, 1032, 1060, 1067, 1081, 1104, 1172, 1189, 1217, 1225, 1238, 1243, 1268, 1291, 1310, 1357, 1383, 1404, 1413, 1428, 1478, 1495, 1524, 1546, 1552, 1649, 1740, 1847, 3021, 3058, 3074, 3134, 3137, 3152, 3165, 3259, 3270, 3294, 3626
Zero-point energy: 128.2 kcal/mol
Entropy at 298.15 K (vibrations below 60 cm^-1 counted as 60): 495.7 J/(mol K)
Rotational constants (GHz): 0.704, 0.654, 0.446

26
CC(=O)N[C@H]1C(=O)OC[C@H]1c1ccco1
C 2.3788 1.9505 -1.2188
C 0.9338 1.7833 -0.8315
O 0.3565 2.5448 -0.0728
N 0.3093 0.6923 -1.3448
C -1.0610 0.4313 -1.0343
C -1.5258 -0.8204 -1.7543
O -1.1113 -1.2441 -2.7944
O -2.4922 -1.4121 -1.0345
C -2.6585 -0.7404 0.2317
C -1.4050 0.1225 0.4325
C -0.3037 -0.5790 1.1357
C 0.5726 -0.1905 2.0943
C 1.4512 -1.3027 2.3089
C 1.0414 -2.2747 1.4601
O -0.0295 -1.8532 0.7319
H 2.6228 1.4420 -2.1487
H 2.5985 3.0097 -1.3062
H 2.9963 1.5361 -0.4231
H 0.7427 0.1160 -2.0464
H -1.6978 1.2601 -1.3626
H -3.5588 -0.1300 0.1771
H -2.7768 -1.5082 0.9892
H -1.6256 1.0363 0.9757
H 0.5956 0.7741 2.5697
H 2.2702 -1.3678 3.0023
H 1.3765 -3.2757 1.2634

## CC(=O)N[C@H]1COC(=O)[C@@H]1C#N, C7H8N2O3

Frequencies (harmonic, cm-1): 32, 51, 79, 100, 135, 138, 208, 238, 321, 334, 416, 435, 442, 508, 523, 579, 636, 643, 708, 726, 867, 924, 932, 1018, 1036, 1062, 1076, 1099, 1122, 1159, 1192, 1218, 1260, 1295, 1315, 1366, 1382, 1409, 1440, 1479, 1496, 1528, 1554, 1747, 1870, 2302, 3061, 3072, 3091, 3097, 3144, 3158, 3161, 3665
Zero-point energy: 95.6 kcal/mol
Entropy at 298.15 K (vibrations below 60 cm^-1 counted as 60): 448.8 J/(mol K)
Rotational constants (GHz): 1.473, 0.696, 0.551

20
CC(=O)N[C@H]1COC(=O)[C@@H]1C#N
C -1.0653 -0.3999 2.8825
C -0.9117 -0.2276 1.3950
O -1.8062 0.2049 0.6890
N 0.3025 -0.5803 0.8791
C 0.6537 -0.3875 -0.5047
C -0.1791 -1.2064 -1.4931
O -0.0376 -0.5232 -2.7469
C 0.3197 0.7688 -2.5642
O 0.4783 1.5389 -3.4565
C 0.4619 1.0284 -1.0633
C 1.5378 1.9460 -0.7283
N 2.4121 2.6298 -0.4057
H -1.1343 0.5866 3.3367
H -1.9988 -0.9218 3.0735
H -0.2420 -0.9454 3.3373
H 1.0315 -0.8423 1.5160
H 1.7027 -0.6601 -0.6113
H 0.1934 -2.2176 -1.6222
H -1.2265 -1.2162 -1.2028
H -0.4922 1.4250 -0.7102

## CC(=O)N[C@H]1COC(=O)[C@H]1C(F)F, C7H9F2NO3

Frequencies (harmonic, cm-1): 31, 44, 75, 87, 105, 135, 157, 201, 221, 280, 334, 380, 428, 447, 531, 546, 597, 628, 637, 685, 762, 827, 843, 906, 955, 1003, 1010, 1027, 1044, 1063, 1093, 1116, 1171, 1191, 1222, 1239, 1261, 1295, 1312, 1359, 1393, 1397, 1412, 1414, 1434, 1480, 1496, 1522, 1547, 1744, 1850, 3056, 3060, 3073, 3104, 3132, 3140, 3159, 3185, 3666
Zero-point energy: 105.1 kcal/mol
Entropy at 298.15 K (vibrations below 60 cm^-1 counted as 60): 470.7 J/(mol K)
Rotational constants (GHz): 1.061, 0.637, 0.490

22
CC(=O)N[C@H]1COC(=O)[C@H]1C(F)F
C -0.6995 -0.6404 3.0872
C -0.3892 -1.1400 1.7011
O -0.3706 -2.3251 1.4134
N -0.1194 -0.1838 0.7708
C 0.3018 -0.5971 -0.5501
C -0.8770 -1.1517 -1.3554
O -1.4999 -0.0098 -1.9786
C -0.6244 1.0068 -2.0697
O -0.8696 2.0592 -2.5805
C 0.6954 0.5738 -1.4456
C 1.4699 1.7398 -0.8868
F 2.6322 1.2992 -0.3471
F 0.7796 2.3626 0.1125
H 0.1504 -0.8589 3.7313
H -1.5584 -1.1845 3.4688
H -0.8996 0.4281 3.1143
H -0.0463 0.7780 1.0465
H 1.0870 -1.3448 -0.4606
H -0.5393 -1.8330 -2.1360
H -1.6124 -1.6392 -0.7280
H 1.3010 0.1724 -2.2630
H 1.6881 2.4883 -1.6444